**Reaction energies (calculated, isolated molecules, 298.15 K, machine-learned potential, ±3 kJ/mol)**

reaction: type; heat of reaction (kJ/mol)
- O=C(O)C(=O)C=CCO + C -> C=CC(=O)C(=O)O + CCO: exchange of groups with methane; 22.4
- O=C(O)C(=O)C=CCO + Br -> O=C(O)C(=O)C(Br)CCO: addition of hydrogen bromide to the C=C bond; -55.2
- OCCC1CCSCN1 + ClCl -> OCC(Cl)C1CCSCN1 + Cl: chlorination of a saturated carbon; -124.5
- OCCC1CCSCN1 + ClCl -> OC(Cl)CC1CCSCN1 + Cl: chlorination of a saturated carbon; -139.0